## Enthalpies of isomers (calculated, gas phase, 298.15 K, ±0.2 kcal/mol)

### C10H17N

isomer	enthalpy above the lowest of these (kcal/mol)
C#C[C@H]1CCC[C@H](C(C)C)N1	0.0
C#C[C@H]1CCC[C@@H](C(C)C)N1	0.4

### C14H15N5O2

isomer	enthalpy above the lowest of these (kcal/mol)
O=C(O[C@H]1c2nccnc2[C@@H]2CCCC[C@@H]21)n1cncn1	0.0
O=C(O[C@H]1c2nccnc2[C@H]2CCCC[C@@H]12)n1cncn1	1.1
O=C(O[C@H]1c2nccnc2[C@H]2CCCC[C@H]12)n1cncn1	1.3
O=C(O[C@H]1c2nccnc2[C@@H]2CCCC[C@H]21)n1cncn1	1.5

### C9H14O2

isomer	enthalpy above the lowest of these (kcal/mol)
CC(=O)C/C=C\[C@H]1C[C@@H]1CO	0.0
CC(=O)C/C=C\[C@H]1C[C@H]1CO	1.6
CC(=O)C/C=C/[C@H]1C[C@H]1CO	1.8
CC(=O)C/C=C/[C@H]1C[C@@H]1CO	3.9

### C8H17N3O2

isomer	enthalpy above the lowest of these (kcal/mol)
COC(=O)[C@]1(NN)CCC[C@H](N)C1	0.0
COC(=O)[C@]1(NN)CCC[C@@H](N)C1	0.1